**Conformers (computed, isolated molecules, atoms numbered as in the SMILES, hydrogens last, ±0.1 kcal/mol)**

CN(C)[C@]1(C(F)(F)F)C[C@@H](C(C)(C)CP(C)C)C[C@@H](NN)S1

conformer	shape	energy above the lowest (kcal/mol)
1	C1-N2-C4-C5 -59°; N2-C4-C5-F6 63°; C9-C10-C11-C12 172°; C10-C11-C14-P15 175°; C11-C14-P15-C16 165°; N2 on C4 axial; C5 on C4 equatorial; C11 on C10 equatorial; N20 on C19 equatorial	0.00
2	C1-N2-C4-C5 -59°; N2-C4-C5-F6 -175°; C9-C10-C11-C12 -66°; C10-C11-C14-P15 169°; C11-C14-P15-C16 164°; N2 on C4 axial; C5 on C4 equatorial; C11 on C10 equatorial; N20 on C19 equatorial	0.10
3	C1-N2-C4-C5 -61°; N2-C4-C5-F6 -56°; C9-C10-C11-C12 -64°; C10-C11-C14-P15 -178°; C11-C14-P15-C16 96°; N2 on C4 axial; C5 on C4 equatorial; C11 on C10 equatorial; N20 on C19 equatorial	0.87
4	C1-N2-C4-C5 76°; N2-C4-C5-F6 -174°; C9-C10-C11-C12 177°; C10-C11-C14-P15 174°; C11-C14-P15-C16 -94°; N2 on C4 axial; C5 on C4 equatorial; C11 on C10 equatorial; N20 on C19 equatorial	2.94
5	C1-N2-C4-C5 -59°; N2-C4-C5-F6 65°; C9-C10-C11-C12 52°; C10-C11-C14-P15 176°; C11-C14-P15-C16 166°; N2 on C4 axial; C5 on C4 equatorial; C11 on C10 equatorial; N20 on C19 equatorial	3.56

CN(C)[C@]1([C@H](/N=C/c2nn[nH]n2)C(F)F)CCC[C@]1(CN)CO

conformer	shape	energy above the lowest (kcal/mol)
1	C1-N2-C4-C5 166°; N2-C4-C5-N6 79°; C4-C5-N6-C7 149°; N6-C7-C8-N9 173°; C4-C5-C13-F14 -62°; hydrogen bond O23-H···N6 1.96 Å	0.00
2	C1-N2-C4-C5 165°; N2-C4-C5-N6 78°; C4-C5-N6-C7 146°; N6-C7-C8-N9 -6°; C4-C5-C13-F14 -178°; hydrogen bond O23-H···N6 2.00 Å	2.93
3	C1-N2-C4-C5 81°; N2-C4-C5-N6 -49°; C4-C5-N6-C7 143°; N6-C7-C8-N9 9°; C4-C5-C13-F14 83°; hydrogen bond O23-H···N2 2.05 Å	3.74
4	C1-N2-C4-C5 -41°; N2-C4-C5-N6 69°; C4-C5-N6-C7 -143°; N6-C7-C8-N9 177°; C4-C5-C13-F14 -163°; hydrogen bond N21-H···N6 2.18 Å	6.10
5	C1-N2-C4-C5 -27°; N2-C4-C5-N6 55°; C4-C5-N6-C7 137°; N6-C7-C8-N9 -180°; C4-C5-C13-F14 42°; hydrogen bond O23-H···N2 1.97 Å	6.37